**Electron affinities of radicals, computed (isolated molecules, 298.15 K, from a machine-learned potential, ±2 kJ/mol)**

radical	anion	electron affinity (kJ/mol)
CC(=O)c1ccc(C[NH])s1	CC(=O)c1ccc(C[NH-])s1	136
[CH2]C(=O)NC1CCC(=O)C(CC)C1	[CH2-]C(=O)NC1CCC(=O)C(CC)C1	175
CC[C]1CC(NC(C)=O)CCC1=O	CC[C-]1CC(NC(C)=O)CCC1=O	178
CCC1CC(NC(C)=O)C[CH]C1=O	CCC1CC(NC(C)=O)C[CH-]C1=O	196
CC(=O)NCNS(=O)(=O)[CH]C1CC1	CC(=O)NCNS(=O)(=O)[CH-]C1CC1	212
[CH2]C(=O)c1ccc(CN)s1	[CH2-]C(=O)c1ccc(CN)s1	212
[CH2]C(=O)NCNS(=O)(=O)CC1CC1	[CH2-]C(=O)NCNS(=O)(=O)CC1CC1	219
[CH2]C(=O)NC=CC=Cc1ccncc1	[CH2-]C(=O)NC=CC=Cc1ccncc1	240
[CH2]C(=O)NC(=O)C(=O)C(=C)C	C=C(C)C(=O)C(=O)NC([CH2-])=O	245
CC(=O)[N]C=CC=Cc1ccncc1	CC(=O)[N-]C=CC=Cc1ccncc1	264
CCC1CC([N]C(C)=O)CCC1=O	CCC1CC([N-]C(C)=O)CCC1=O	297
NC(=O)CC(=O)OC(=O)[CH]OC(F)(F)F	NC(=O)CC(=O)OC(=O)[CH-]OC(F)(F)F	299
CC(=O)NC[N]S(=O)(=O)CC1CC1	CC(=O)NC[N-]S(=O)(=O)CC1CC1	324
[C]#CC1C=CC(c2ccc(C#N)cc2)C=C1	[C-]#CC1C=CC(c2ccc(C#N)cc2)C=C1	333
CC(=O)[N]CNS(=O)(=O)CC1CC1	CC(=O)[N-]CNS(=O)(=O)CC1CC1	336
NC(=O)[CH]C(=O)OC(=O)COC(F)(F)F	NC(=O)[CH-]C(=O)OC(=O)COC(F)(F)F	336
C=C(C)C(=O)C(=O)[N]C(C)=O	C=C(C)C(=O)C(=O)[N-]C(C)=O	356
[NH]C(=O)CC(=O)OC(=O)COC(F)(F)F	[NH-]C(=O)CC(=O)OC(=O)COC(F)(F)F	369